Tautomers, calculated (gas phase, 298.15 K, ±0.02 eV)

tautomer A	tautomer B	ΔH (A to B) (eV)	ΔG (A to B) (eV)
CS(=O)(=O)C1C=C(O)N(S)C1	CS(=O)(=O)C1CC(=O)N(S)C1	-0.819	-0.849
CS(=O)(=O)C1C=C(O)N(c2ccccc2)C1	CS(=O)(=O)C1CC(=O)N(c2ccccc2)C1	-1.078	-1.059
CS(=O)(=O)C1C=C(O)NC1	CS(=O)(=O)C1CNC(=O)C1	-0.968	-0.964
CS(=O)(=O)C1CN=C(O)C1	CS(=O)(=O)C1CNC(=O)C1	-0.445	-0.457
CS(=O)(=O)N1CC(C#N)C=C1O	CS(=O)(=O)N1CC(C#N)CC1=O	-0.738	-0.752
CS(=O)(=O)N1CC(C(F)(F)F)C=C1O	CS(=O)(=O)N1CC(C(F)(F)F)CC1=O	-0.735	-0.744
CS(=O)(=O)N1CC(C2CC2)C=C1O	CS(=O)(=O)N1CC(C2CC2)CC1=O	-0.849	-0.869
CS(=O)(=O)N1CC(=CO)CC1=O	CS(=O)(=O)N1CC(C=O)CC1=O	-0.340	-0.333
CS(=O)(=O)N1CC(=CO)C=C1O	CS(=O)(=O)N1CC(C=O)CC1=O	-0.938	-0.936
CS(=O)(=O)N1CC(C=O)C=C1O	CS(=O)(=O)N1CC(C=O)CC1=O	-0.706	-0.731
CS(=O)(=O)N1CC(CN)C=C1O	CS(=O)(=O)N1CC(CN)CC1=O	-0.820	-0.840